# Calculated conformers of CCO[C@@H]1C[C@@H]2[C@H](CN(C(=O)O[C@@H]3CCCCSC3)[C@@H]2CCO)N1 (isolated molecules, atoms numbered as in the SMILES, hydrogens last, from a machine-learned potential, ±0.1 kcal/mol)

{"conformer": "1", "shape": "C1-C2-O3-C4 -178°; C2-O3-C4-C5 -85°; C8-N9-C10-O11 168°; N9-C10-O12-C13 -178°; C10-O12-C13-C14 -154°; hydrogen bond O23-H···O11 1.91 Å", "delta_e_kcal_per_mol": 0.00}
{"conformer": "2", "shape": "C1-C2-O3-C4 72°; C2-O3-C4-C5 -100°; C8-N9-C10-O11 172°; N9-C10-O12-C13 179°; C10-O12-C13-C14 -83°; hydrogen bond O23-H···O11 1.85 Å", "delta_e_kcal_per_mol": 2.66}
{"conformer": "3", "shape": "C1-C2-O3-C4 -177°; C2-O3-C4-C5 -85°; C8-N9-C10-O11 -12°; N9-C10-O12-C13 -180°; C10-O12-C13-C14 -160°", "delta_e_kcal_per_mol": 4.61}
{"conformer": "4", "shape": "C1-C2-O3-C4 -178°; C2-O3-C4-C5 -85°; C8-N9-C10-O11 172°; N9-C10-O12-C13 179°; C10-O12-C13-C14 -84°", "delta_e_kcal_per_mol": 5.99}
{"conformer": "5", "shape": "C1-C2-O3-C4 -178°; C2-O3-C4-C5 -85°; C8-N9-C10-O11 174°; N9-C10-O12-C13 -177°; C10-O12-C13-C14 63°", "delta_e_kcal_per_mol": 7.05}